# Reaction thermochemistry (computed, gas phase, 298.15 K, machine-learned potential, ±0.7 kcal/mol)

| reaction | type | ΔH (kcal/mol) | ΔG (kcal/mol) |
| --- | --- | --- | --- |
| CC#CC(=O)C=CCC → C=CC=CC(=O)C#CC + [H][H] | reverse of the hydrogenation of the C=C bond | 26.5 | 17.8 |
| C=CC(O)CC(=O)C#CC → C=CC=CC(=O)C#CC + O | reverse of the addition of water to the C=C bond | 5.4 | -6.3 |
| C=CCC(Br)C(=O)C#CC → C=CC=CC(=O)C#CC + Br | reverse of the addition of hydrogen bromide to the C=C bond | 8.2 | -2.5 |
| C=CC=CC(=O)C#CCCl + Cl → C=CC=CC(=O)C#CC + ClCl | reverse of the chlorination of a saturated carbon | 23.6 | 22.4 |
| CP(CCl)C(Cl)c1nnsn1 + Cl → CP(C)C(Cl)c1nnsn1 + ClCl | reverse of the chlorination of a saturated carbon | 25.3 | 24.6 |
| CP(C)C(Cl)(Cl)c1nnsn1 + Cl → CP(C)C(Cl)c1nnsn1 + ClCl | reverse of the chlorination of a saturated carbon | 22.5 | 21.5 |
| CP(C)C(O)c1nnsn1 + Cl → CP(C)C(Cl)c1nnsn1 + O | reverse of the exchange of chlorine for hydroxyl | -4.3 | -4.9 |
| CS(=O)C(c1cccs1)C(Br)CBr → C=CC(c1cccs1)S(C)=O + BrBr | reverse of the addition of bromine to the C=C bond | 28.1 | 16.0 |
| CC(Br)C(c1cccs1)S(C)=O → C=CC(c1cccs1)S(C)=O + Br | reverse of the addition of hydrogen bromide to the C=C bond | 19.1 | 7.9 |
| C=CC(c1cccs1)S(=O)CCl + Cl → C=CC(c1cccs1)S(C)=O + ClCl | reverse of the chlorination of a saturated carbon | 25.0 | 24.3 |
| CS(=O)C(CCBr)c1cccs1 → C=CC(c1cccs1)S(C)=O + Br | reverse of the addition of hydrogen bromide to the C=C bond | 19.1 | 7.9 |